Calculated electron affinities of radicals (gas phase, 298.15 K, ±0.5 kcal/mol)

radical: anion; electron affinity (kcal/mol)
- C=CCCCC[NH]: C=CCCCC[NH-]; 18.0
- O=C1CC([N+](=O)[O-])CCN1[S]: O=C1CC([N+](=O)[O-])CCN1[S-]; 56.1
- O=C1[CH]C([N+](=O)[O-])CCN1S: O=C1[CH-]C([N+](=O)[O-])CCN1S; 58.7
- C#CCP(COC[S])c1nn[nH]n1: C#CCP(COC[S-])c1nn[nH]n1; 59.3
- [C]#CCP(COCS)c1nn[nH]n1: [C-]#CCP(COCS)c1nn[nH]n1; 85.5
- C#CCP(COCS)C1=N[N]N=N1: C#CCP(COCS)c1nn[n-]n1; 97.6